Geometry and vibrations (calculated, gas phase, Å, at the energy minimum)

Fc1ccccc1OC(F)(F)F, C7H4F4O

16
Fc1ccccc1OC(F)(F)F C7H4F4O
C -0.265 -0.398 -0.143
H 0.861 1.831 2.802
H 0.908 0.910 -1.378
C 0.971 1.482 0.688
H 1.621 2.322 0.497
H -0.645 -0.124 3.207
C 0.570 0.683 -0.380
C -0.292 0.122 2.217
F -1.491 -1.709 1.365
C 0.546 1.207 1.979
C -0.686 -0.665 1.156
C -0.417 -1.125 -2.387
O -0.749 -1.281 -1.091
F -1.008 -2.089 -3.062
F 0.897 -1.211 -2.592
F -0.820 0.045 -2.881

Frequencies (harmonic, cm-1): 16, 78, 143, 185, 234, 286, 345, 434, 463, 486, 507, 563, 563, 626, 632, 710, 723, 762, 808, 843, 863, 950, 950, 993, 1060, 1136, 1180, 1214, 1229, 1255, 1295, 1307, 1325, 1348, 1497, 1555, 1651, 1663, 3201, 3213, 3223, 3242
Zero-point energy: 64.0 kcal/mol
Entropy at 298.15 K (vibrations below 60 cm^-1 counted as 60): 405.8 J/(mol K)
Rotational constants (GHz): 1.791, 0.654, 0.523

Fc1ccccc1OC[C@H]1Cc2cccnc2C1, C15H14FNO

32
Fc1ccccc1OC[C@H]1Cc2cccnc2C1 C15H14FNO
H 2.526 -0.121 1.084
C 2.221 -0.974 1.670
C -2.820 1.990 -0.607
C 1.461 -3.169 3.210
C 0.036 0.876 -2.650
C -1.682 -0.264 -1.336
H 0.639 0.465 -0.057
H 1.074 1.207 -2.616
C 1.161 -1.770 1.247
C 2.523 -2.364 3.623
H -3.594 1.538 -0.001
O 0.433 -1.584 0.121
C -0.897 1.876 -2.021
H 3.716 -0.645 3.165
C -2.735 3.374 -0.745
H 3.046 -2.594 4.539
H -1.643 4.993 -1.640
C -1.874 1.224 -1.265
F -0.221 -3.629 1.637
C -0.225 -0.404 -1.832
C 0.802 -2.864 2.041
H -3.439 4.026 -0.250
C -1.723 3.919 -1.527
H -1.838 -0.774 -0.386
N -0.798 3.192 -2.169
H 1.138 -4.026 3.782
H -0.226 0.732 -3.700
H 1.769 -0.505 -1.026
H -2.374 -0.700 -2.060
C 0.739 -0.442 -0.664
C 2.895 -1.275 2.854
H -0.089 -1.308 -2.422

Frequencies (harmonic, cm-1): 22, 29, 54, 84, 136, 161, 194, 224, 250, 267, 300, 364, 386, 425, 446, 462, 507, 514, 541, 566, 572, 599, 617, 703, 730, 737, 758, 787, 797, 811, 853, 856, 868, 882, 919, 930, 939, 964, 984, 994, 1014, 1057, 1063, 1075, 1092, 1098, 1113, 1134, 1166, 1176, 1185, 1227, 1231, 1241, 1245, 1273, 1285, 1294, 1308, 1313, 1337, 1347, 1353, 1374, 1430, 1462, 1481, 1492, 1495, 1501, 1515, 1554, 1624, 1640, 1642, 1662, 3000, 3042, 3045, 3051, 3093, 3096, 3108, 3176, 3184, 3194, 3206, 3209, 3218, 3224
Zero-point energy: 162.4 kcal/mol
Entropy at 298.15 K (vibrations below 60 cm^-1 counted as 60): 501.4 J/(mol K)
Rotational constants (GHz): 0.934, 0.194, 0.189

Fc1cccnc1C(F)(F)OC(F)(F)F, C7H3F6NO

18
Fc1cccnc1C(F)(F)OC(F)(F)F C7H3F6NO
C -2.557 0.944 -0.102
H -3.623 0.770 -0.128
N -1.802 -0.107 0.220
C 2.268 -2.215 -0.308
F -0.389 -2.186 0.953
F 2.607 -2.646 -1.507
O 1.155 -1.441 -0.471
C 0.362 -1.138 0.630
H -0.185 3.323 -0.561
F 3.279 -1.519 0.188
F 1.442 1.402 0.041
C -0.657 2.376 -0.347
C -2.032 2.197 -0.392
C -0.487 0.060 0.264
F 1.133 -0.863 1.699
F 2.057 -3.256 0.482
C 0.116 1.282 -0.014
H -2.687 3.017 -0.648

Frequencies (harmonic, cm-1): 34, 42, 68, 99, 160, 184, 210, 292, 307, 343, 360, 393, 478, 492, 532, 546, 557, 584, 616, 654, 663, 699, 782, 822, 834, 858, 914, 952, 1001, 1070, 1098, 1129, 1150, 1196, 1224, 1254, 1268, 1292, 1299, 1319, 1370, 1497, 1499, 1632, 1648, 3194, 3212, 3224
Zero-point energy: 64.4 kcal/mol
Entropy at 298.15 K (vibrations below 60 cm^-1 counted as 60): 461.5 J/(mol K)
Rotational constants (GHz): 1.260, 0.407, 0.361